Conformers, calculated (gas phase, atoms numbered as in the SMILES, hydrogens last, machine-learned potential, ±0.1 kcal/mol):

CS(=O)(=O)C/C=C/CF

| conformer | shape | energy above the lowest (kcal/mol) |
| --- | --- | --- |
| 1 | C1-S2-C5-C6 65°; S2-C5-C6-C7 -119°; C6-C7-C8-F9 -121° | 0.00 |
| 2 | C1-S2-C5-C6 -57°; S2-C5-C6-C7 -86°; C6-C7-C8-F9 -1° | 0.74 |
| 3 | C1-S2-C5-C6 176°; S2-C5-C6-C7 107°; C6-C7-C8-F9 -124° | 1.23 |
| 4 | C1-S2-C5-C6 59°; S2-C5-C6-C7 91°; C6-C7-C8-F9 -123° | 1.57 |

CC(C)(N)CN

| conformer | shape | energy above the lowest (kcal/mol) |
| --- | --- | --- |
| 1 | C1-C2-N4-H13 -171°; C1-C2-C5-N6 -62°; C2-C5-N6-H17 80° | 0.00 |
| 2 | C1-C2-N4-H13 -53°; C1-C2-C5-N6 -59°; C2-C5-N6-H17 73° | 0.16 |
| 3 | C1-C2-N4-H13 60°; C1-C2-C5-N6 63°; C2-C5-N6-H17 -165° | 1.15 |
| 4 | C1-C2-N4-H13 178°; C1-C2-C5-N6 61°; C2-C5-N6-H17 -60° | 1.21 |

C1C[C@H]2NC[C@H](SC[C@H]3N[C@H]4CS[C@H]4O3)[C@@H]2CS1

| conformer | shape | energy above the lowest (kcal/mol) |
| --- | --- | --- |
| 1 | C5-C6-S7-C8 160°; C6-S7-C8-C9 -79°; S7-C8-C9-N10 -47°; N4 on C3 equatorial; C6 on C16 equatorial | 0.00 |
| 2 | C5-C6-S7-C8 164°; C6-S7-C8-C9 -68°; S7-C8-C9-N10 79°; N4 on C3 equatorial; C6 on C16 equatorial | 2.91 |
| 3 | C5-C6-S7-C8 71°; C6-S7-C8-C9 96°; S7-C8-C9-N10 -45°; N4 on C3 equatorial; C6 on C16 equatorial | 3.09 |
| 4 | C5-C6-S7-C8 60°; C6-S7-C8-C9 51°; S7-C8-C9-N10 49°; N4 on C3 equatorial; C6 on C16 equatorial | 3.65 |
| 5 | C5-C6-S7-C8 90°; C6-S7-C8-C9 -68°; S7-C8-C9-N10 85°; N4 on C3 equatorial; C6 on C16 equatorial | 4.16 |

C1C[C@H]2NC[C@H](SC[C@H]3N[C@@H]4CS[C@H]4O3)[C@H]2CS1

| conformer | shape | energy above the lowest (kcal/mol) |
| --- | --- | --- |
| 1 | C5-C6-S7-C8 102°; C6-S7-C8-C9 -82°; S7-C8-C9-N10 -59°; N4 on C3 equatorial; C6 on C16 axial | 0.00 |
| 2 | C5-C6-S7-C8 67°; C6-S7-C8-C9 81°; S7-C8-C9-N10 -58°; N4 on C3 equatorial; C6 on C16 axial | 0.71 |
| 3 | C5-C6-S7-C8 137°; C6-S7-C8-C9 -86°; S7-C8-C9-N10 -56°; N4 on C3 equatorial; C6 on C16 axial | 1.17 |
| 4 | C5-C6-S7-C8 68°; C6-S7-C8-C9 63°; S7-C8-C9-N10 55°; N4 on C3 equatorial; C6 on C16 axial | 1.51 |
| 5 | C5-C6-S7-C8 56°; C6-S7-C8-C9 72°; S7-C8-C9-N10 170° | 1.80 |